Computed geometry (isolated molecules, Å, at the energy minimum):

C#Cc1ncc(CO)cn1, C7H6N2O

16
C#Cc1ncc(CO)cn1
C -1.2758 2.5448 3.2821
C -0.9183 1.8053 2.4008
C -0.4923 0.9279 1.3454
N -1.4065 0.6227 0.4126
C -0.9984 -0.1864 -0.5596
C 0.2953 -0.6998 -0.6231
C 0.7315 -1.6086 -1.7365
O 0.4062 -1.0941 -3.0166
C 1.1483 -0.3056 0.3971
N 0.7737 0.5040 1.3883
H -1.5908 3.1982 4.0573
H -1.7246 -0.4304 -1.3252
H 1.8025 -1.8090 -1.6457
H 0.2116 -2.5630 -1.6709
H 0.8613 -0.2568 -3.1289
H 2.1764 -0.6491 0.4230

Rotational constants (GHz): 4.838, 0.716, 0.644

C=CO[C@@H](C=C)/C=C\OC, C8H12O2

22
C=CO[C@@H](C=C)/C=C\OC
C 2.4242 0.0841 0.0195
C 2.1026 -1.2103 0.0352
O 0.8900 -1.7807 -0.1664
C -0.1998 -0.9001 -0.4238
C -1.3125 -1.6990 -1.0357
C -1.2948 -3.0142 -1.2340
C -0.6633 -0.2482 0.8455
C -0.7963 1.0659 1.0153
O -0.5190 1.9561 0.0255
C -0.4886 3.3065 0.4594
H 1.7124 0.8777 -0.1437
H 3.4574 0.3464 0.1827
H 2.8429 -1.9764 0.2170
H 0.1173 -0.1323 -1.1346
H -2.1832 -1.1126 -1.3042
H -0.4332 -3.6074 -0.9683
H -2.1462 -3.5149 -1.6709
H -0.9274 -0.9012 1.6651
H -1.1442 1.4922 1.9494
H -0.3219 3.9139 -0.4236
H 0.3215 3.4682 1.1718
H -1.4380 3.5864 0.9185

Rotational constants (GHz): 1.836, 0.887, 0.658

O=C(Cc1ccc([N+](=O)[O-])cc1)OCC1CC1, C12H13NO4

30
O=C(Cc1ccc([N+](=O)[O-])cc1)OCC1CC1
O 2.4037 -1.1971 -0.7980
C 1.6947 -1.3833 0.1578
C 0.5661 -2.3875 0.1996
C -0.6888 -1.7267 -0.3139
C -1.6549 -1.2499 0.5704
C -2.7945 -0.6120 0.0991
C -2.9455 -0.4586 -1.2693
N -4.1500 0.2093 -1.7774
O -4.9538 0.6288 -0.9574
O -4.2759 0.3058 -2.9891
C -2.0002 -0.9138 -2.1759
C -0.8679 -1.5479 -1.6864
O 1.7637 -0.6910 1.3014
C 2.7039 0.4076 1.3020
C 2.1672 1.5897 0.5635
C 2.5027 2.9579 1.0888
C 1.1065 2.4214 1.2246
H 0.4215 -2.7358 1.2192
H 0.8428 -3.2231 -0.4387
H -1.5141 -1.3772 1.6347
H -3.5560 -0.2399 0.7657
H -2.1598 -0.7702 -3.2325
H -0.1106 -1.9019 -2.3723
H 3.6435 0.0610 0.8771
H 2.8392 0.6413 2.3556
H 2.1117 1.4774 -0.5092
H 2.6822 3.7408 0.3693
H 3.1067 3.0154 1.9826
H 0.7808 2.1145 2.2076
H 0.3351 2.8450 0.6009

Rotational constants (GHz): 0.756, 0.247, 0.213

N#CC/N=C/C=C\Cl, C5H5ClN2

13
N#CC/N=C/C=C\Cl
N -1.6179 -2.2023 2.8943
C -0.9146 -1.3833 2.4832
C -0.0387 -0.3226 1.9726
N 0.4121 -0.6448 0.6291
C 0.1365 0.2177 -0.2700
C 0.5605 -0.0084 -1.6407
C 0.3418 0.8272 -2.6594
Cl -0.4861 2.3296 -2.5148
H -0.5765 0.6293 2.0318
H 0.8318 -0.2664 2.6263
H -0.4147 1.1346 -0.0501
H 1.0925 -0.9285 -1.8388
H 0.6733 0.6179 -3.6636

Rotational constants (GHz): 5.231, 0.575, 0.552

C[C@@H]([C@@H]1CNC[C@H]2CCS[C@@H]21)[C@]12CCCC[C@@H]1CCC2, C18H31NS

51
C[C@@H]([C@@H]1CNC[C@H]2CCS[C@@H]21)[C@]12CCCC[C@@H]1CCC2
C -0.8761 -0.9845 1.0435
C -0.3746 0.0995 0.0856
C 1.1592 0.0148 -0.0972
C 1.6590 -1.2853 -0.7508
N 3.1030 -1.3985 -0.5527
C 3.4555 -1.7624 0.8250
C 2.4885 -1.0822 1.7929
C 3.0575 -0.7298 3.1566
C 1.9897 0.1135 3.8443
S 1.2939 1.2039 2.5523
C 2.0159 0.2310 1.1778
C -1.1532 0.1940 -1.2706
C -0.4293 1.1360 -2.2465
C -0.3806 2.5660 -1.6939
C -1.7704 3.1211 -1.3661
C -2.6137 2.1681 -0.5110
C -2.5792 0.7952 -1.1531
C -3.4946 -0.3167 -0.6551
C -2.8664 -1.5996 -1.2507
C -1.5041 -1.1838 -1.8654
H -0.3242 -0.9228 1.9790
H -1.9231 -0.8479 1.2937
H -0.7569 -1.9895 0.6402
H -0.5350 1.0464 0.6040
H 1.4546 0.8222 -0.7634
H 1.1184 -2.1532 -0.3496
H 1.4637 -1.2547 -1.8225
H 3.4910 -2.0720 -1.1967
H 3.4303 -2.8465 0.9935
H 4.4745 -1.4198 1.0206
H 1.6192 -1.7262 1.9433
H 3.9679 -0.1402 3.0258
H 3.3051 -1.6125 3.7486
H 1.1969 -0.5145 4.2500
H 2.3901 0.7308 4.6446
H 2.9086 0.7713 0.8624
H -0.9939 1.1390 -3.1839
H 0.5737 0.7904 -2.4998
H 0.1060 3.2208 -2.4192
H 0.2389 2.5941 -0.7943
H -1.6719 4.0912 -0.8765
H -2.3061 3.2948 -2.3043
H -2.2404 2.1302 0.5151
H -3.6407 2.5360 -0.4557
H -2.8751 0.9502 -2.2005
H -3.5392 -0.3532 0.4320
H -4.5160 -0.1637 -1.0040
H -2.7358 -2.3606 -0.4838
H -3.5107 -2.0314 -2.0153
H -0.7372 -1.9389 -1.7014
H -1.6122 -1.0700 -2.9467

Rotational constants (GHz): 0.518, 0.221, 0.203

C[S@@](=O)/C=C/C=C/C=C/CF, C8H11FOS

22
C[S@@](=O)/C=C/C=C/C=C/CF
C -4.4250 1.9179 0.1027
S -4.0459 0.2580 -0.4802
O -3.6956 0.3783 -1.9135
C -2.5319 0.0811 0.4210
C -1.3866 -0.0940 -0.2498
C -0.1039 -0.3108 0.3800
C 1.0337 -0.4740 -0.3228
C 2.3262 -0.6935 0.2883
C 3.4503 -0.8604 -0.4195
C 4.7939 -1.0880 0.1799
F 4.7309 -1.1042 1.5607
H -5.3652 2.2080 -0.3597
H -4.5275 1.9062 1.1866
H -3.6203 2.5792 -0.2102
H -2.6141 0.0485 1.5008
H -1.4338 -0.0679 -1.3340
H -0.0684 -0.3416 1.4638
H 0.9902 -0.4430 -1.4067
H 2.3746 -0.7236 1.3697
H 3.4211 -0.8341 -1.5037
H 5.2086 -2.0445 -0.1434
H 5.4886 -0.2974 -0.1100

Rotational constants (GHz): 3.956, 0.221, 0.215